## Calculated effects of one substituent (gas phase, 298.15 K, from a machine-learned potential, ±0.6 kcal/mol)

### Addition of water to the C≡N bond with O

substituent     molecule                           product                               reaction enthalpy (kcal/mol)
acetyl          CC(=O)C(O)(C#N)C[N+](=O)[O-]       CC(=O)C(O)(C[N+](=O)[O-])C(N)=O       -28.1
methylsulfonyl  CS(=O)(=O)C(O)(C#N)C[N+](=O)[O-]   CS(=O)(=O)C(O)(C[N+](=O)[O-])C(N)=O   -27.8
amino           N#CC(N)(O)C[N+](=O)[O-]            NC(=O)C(N)(O)C[N+](=O)[O-]            -27.3
vinyl           C=CC(O)(C#N)C[N+](=O)[O-]          C=CC(O)(C[N+](=O)[O-])C(N)=O          -26.7
H               N#CC(O)C[N+](=O)[O-]               NC(=O)C(O)C[N+](=O)[O-]               -26.4
4-methylphenyl  Cc1ccc(C(O)(C#N)C[N+](=O)[O-])cc1  Cc1ccc(C(O)(C[N+](=O)[O-])C(N)=O)cc1  -26.4
methylthio      CSC(O)(C#N)C[N+](=O)[O-]           CSC(O)(C[N+](=O)[O-])C(N)=O           -25.7
methyl          CC(O)(C#N)C[N+](=O)[O-]            CC(O)(C[N+](=O)[O-])C(N)=O            -25.6

### Bond dissociation enthalpy

substituent      molecule                product                          bond dissociation enthalpy (kcal/mol)
ethyl            CCC1CCN(CN)C(=O)C1      CCC1C[CH]N(CN)C(=O)C1 + [H]      90.2
formyl           NCN1CCC(C=O)CC1=O       NCN1[CH]CC(C=O)CC1=O + [H]       90.2
isopropyl        CC(C)C1CCN(CN)C(=O)C1   CC(C)C1C[CH]N(CN)C(=O)C1 + [H]   90.3
dimethylamino    CN(C)C1CCN(CN)C(=O)C1   CN(C)C1C[CH]N(CN)C(=O)C1 + [H]   90.4
trifluoromethyl  NCN1CCC(C(F)(F)F)CC1=O  NCN1[CH]CC(C(F)(F)F)CC1=O + [H]  90.4
carbamoyl        NCN1CCC(C(N)=O)CC1=O    NCN1[CH]CC(C(N)=O)CC1=O + [H]    90.6
mercapto         NCN1CCC(S)CC1=O         NCN1[CH]CC(S)CC1=O + [H]         90.6
hydroxymethyl    NCN1CCC(CO)CC1=O        NCN1[CH]CC(CO)CC1=O + [H]        90.6

### Proton affinity

substituent    molecule                               product                                    proton affinity (kcal/mol)
nitro          CC(C)(C)CNC(=O)c1cccc([N+](=O)[O-])c1  CC(C)(C)CNC(=[OH+])c1cccc([N+](=O)[O-])c1  212.1
cyano          CC(C)(C)CNC(=O)c1cccc(C#N)c1           CC(C)(C)CNC(=[OH+])c1cccc(C#N)c1           212.3
bromo          CC(C)(C)CNC(=O)c1cccc(Br)c1            CC(C)(C)CNC(=[OH+])c1cccc(Br)c1            217.3
carboxy        CC(C)(C)CNC(=O)c1cccc(C(=O)O)c1        CC(C)(C)CNC(=[OH+])c1cccc(C(=O)O)c1        218.0
acetyl         CC(=O)c1cccc(C(=O)NCC(C)(C)C)c1        CC(=O)c1cccc(C(=[OH+])NCC(C)(C)C)c1        218.9
vinyl          C=Cc1cccc(C(=O)NCC(C)(C)C)c1           C=Cc1cccc(C(=[OH+])NCC(C)(C)C)c1           221.3
acetoxy        CC(=O)Oc1cccc(C(=O)NCC(C)(C)C)c1       CC(=O)Oc1cccc(C(=[OH+])NCC(C)(C)C)c1       221.5
dimethylamino  CN(C)c1cccc(C(=O)NCC(C)(C)C)c1         CN(C)c1cccc(C(=[OH+])NCC(C)(C)C)c1         226.0